Computed positions (nm) and forces (kJ/mol/nm, ±9), distorted molecules. Atoms in the order of the SMILES, hydrogens last

CC#C/C=N/C(=O)CC(F)(F)F

Energy above the relaxed shape: 28.5 kJ/mol

atom x y z Fx Fy Fz
C1 -0.0084 -0.0021 -0.4788 -456 1452 847
C2 0.0130 -0.0133 -0.3346 22 -217 -315
C3 0.0308 -0.0238 -0.2157 74 -405 533
C4 0.0549 -0.0471 -0.0771 -894 2874 1301
N5 0.0124 0.0440 0.0121 1056 -2468 -1842
C6 0.0525 0.0096 0.1443 -1349 1127 116
O7 0.1592 -0.0317 0.1760 1171 -654 136
C8 -0.0569 0.0485 0.2427 -634 -2360 -343
C9 -0.0285 0.0051 0.3845 -1092 1926 76
F10 0.0759 0.0699 0.4332 472 183 316
F11 -0.1359 0.0402 0.4626 450 -141 -344
F12 -0.0108 -0.1216 0.4008 255 -1544 -36
H13 -0.0712 -0.0809 -0.5136 -450 -481 -247
H14 0.0852 -0.0057 -0.5300 562 -2 -367
H15 -0.0568 0.0965 -0.4973 300 -743 -135
H16 0.1152 -0.1309 -0.0452 -35 -276 16
H17 -0.0721 0.1530 0.2386 -236 1022 -4
H18 -0.1509 -0.0046 0.2101 783 706 292

CO/C(C)=C/OC(C)=O

Energy above the relaxed shape: 127.6 kJ/mol

atom x y z Fx Fy Fz
C1 0.2991 -0.0703 0.0276 -5746 -1429 -5574
O2 0.2183 -0.0322 0.1266 -1235 512 3426
C3 0.0854 -0.0113 0.1050 1551 902 459
C4 0.0161 0.0368 0.2270 -1505 3063 -2756
C5 0.0373 -0.0122 -0.0171 -2745 -42 -1514
O6 -0.1013 0.0228 -0.0328 256 -507 -240
C7 -0.1559 0.0089 -0.1587 2629 368 -307
C8 -0.2969 0.0460 -0.1582 -347 2504 -221
O9 -0.0881 -0.0161 -0.2570 -815 -125 1001
H10 0.3877 -0.0949 0.0590 4816 -561 1714
H11 0.2868 0.0043 -0.0555 970 -574 410
H12 0.2543 -0.1720 -0.0183 945 1762 551
H13 0.0645 0.1261 0.2694 -27 -294 -301
H14 -0.0907 0.0651 0.1978 1410 -458 587
H15 0.0169 -0.0354 0.2961 -147 -2608 2624
H16 0.0739 -0.0481 -0.1104 757 -56 -139
H17 -0.3386 0.0305 -0.2567 77 459 -281
H18 -0.3047 0.1571 -0.1203 -51 -2140 -831
H19 -0.3518 -0.0168 -0.0956 -792 -772 1390

O=CC[C@@H](Br)c1ccc(C(F)(F)F)cc1

Energy above the relaxed shape: 34.9 kJ/mol

atom x y z Fx Fy Fz
O1 0.3099 -0.0767 0.0084 -308 17 -377
C2 0.2750 -0.1418 -0.0880 1044 -239 912
C3 0.1917 -0.0905 -0.2001 -483 -407 -18
C4 0.1344 0.0450 -0.1693 -183 808 303
Br5 0.0539 0.1199 -0.3362 285 -165 371
C6 0.0281 0.0380 -0.0628 -344 1314 1269
C7 0.0468 0.1134 0.0562 1425 -238 -688
C8 -0.0443 0.1089 0.1606 -786 -217 -472
C9 -0.1627 0.0380 0.1419 -614 -88 153
C10 -0.2678 0.0289 0.2554 1821 665 -2086
F11 -0.3901 0.0205 0.2068 -721 -31 -65
F12 -0.2442 -0.0759 0.3288 -35 -1426 972
F13 -0.2592 0.1342 0.3338 -260 832 582
C14 -0.1868 -0.0290 0.0201 -1331 19 2234
C15 -0.0946 -0.0303 -0.0765 2551 712 -931
H16 0.3123 -0.2461 -0.0945 -304 134 -271
H17 0.1119 -0.1651 -0.2164 203 333 -115
H18 0.2520 -0.0882 -0.2897 231 -75 -308
H19 0.2131 0.1190 -0.1380 -750 -814 -441
H20 0.1423 0.1703 0.0699 -986 -561 -201
H21 -0.0279 0.1650 0.2505 96 78 254
H22 -0.2790 -0.0835 0.0073 -113 51 3
H23 -0.1104 -0.0795 -0.1676 -438 -702 -1080

CC(=O)N[C@@H]1O[C@H]1C

Energy above the relaxed shape: 232.8 kJ/mol

atom x y z Fx Fy Fz
C1 0.1640 0.1997 -0.1843 -40 32 6
C2 0.0685 0.0852 -0.1619 -69 -168 -212
O3 0.0251 0.0167 -0.2522 75 64 28
N4 0.0385 0.0610 -0.0302 103 -477 760
C5 -0.0568 -0.0360 0.0078 643 600 -5302
O6 -0.1702 0.0110 0.0807 -2620 325 -1513
C7 -0.0929 -0.0906 0.1247 5790 5027 9275
C8 -0.1241 -0.2105 0.1867 -1982 -3548 -332
H9 0.1562 0.2317 -0.2877 -9 -17 18
H10 0.2658 0.1658 -0.1657 -5 -10 11
H11 0.1430 0.2836 -0.1181 10 6 13
H12 0.0682 0.1275 0.0390 40 -38 130
H13 -0.0783 -0.1048 -0.0728 -231 586 -819
H14 -0.0149 -0.0223 0.2206 -1310 -1763 -1949
H15 -0.1889 -0.2030 0.2739 83 311 -142
H16 -0.1806 -0.2554 0.1054 -563 -1301 245
H17 -0.0403 -0.2754 0.2117 89 372 -217